Reaction thermochemistry (calculated, gas phase, 298.15 K, ±0.8 kcal/mol)

reaction	type	reaction enthalpy (kcal/mol)	Gibbs energy of reaction (kcal/mol)	log10 K
c1ccc(-c2cc(-c3ccccc3)[nH]n2)cc1 + O[N+](=O)[O-] → O=[N+]([O-])c1cccc(-c2cc(-c3ccccc3)n[nH]2)c1 + O	nitration of the aromatic ring with nitric acid	-29.7	-28.0	20.5
c1ccc(-c2cc(-c3ccccc3)[nH]n2)cc1 + O[N+](=O)[O-] → O=[N+]([O-])c1cccc(-c2cc(-c3ccccc3)[nH]n2)c1 + O	nitration of the aromatic ring with nitric acid	-31.3	-29.6	21.7
c1ccc(-c2cc(-c3ccccc3)[nH]n2)cc1 + ClCl → Clc1ccc(-c2cc(-c3ccccc3)[nH]n2)cc1 + Cl	chlorination of the aromatic ring	-29.6	-29.0	21.3
c1ccc(-c2cc(-c3ccccc3)[nH]n2)cc1 + ClCl → Clc1ccccc1-c1cc(-c2ccccc2)n[nH]1 + Cl	chlorination of the aromatic ring	-28.1	-27.2	20.0
c1ccc(-c2cc(C3CC3)[nH]n2)cc1 + [H][H] → CC(C)c1cc(-c2ccccc2)n[nH]1	opening of the three-membered ring with hydrogen	-37.2	-29.2	21.4
c1ccc(-c2cc(C3CC3)[nH]n2)cc1 + ClCl → ClC1CC1c1cc(-c2ccccc2)n[nH]1 + Cl	chlorination of a saturated carbon	-27.8	-27.2	19.9
c1ccc(-c2cc(C3CC3)[nH]n2)cc1 + ClCl → Clc1ccccc1-c1cc(C2CC2)[nH]n1 + Cl	chlorination of the aromatic ring	-27.7	-26.9	19.7
c1ccc(-c2cc(C3CC3)[nH]n2)cc1 + ClCl → Clc1c(-c2ccccc2)n[nH]c1C1CC1 + Cl	chlorination of the aromatic ring	-25.9	-25.3	18.5
c1ccc(Cc2cc[nH]n2)cc1 + ClCl → Clc1c[nH]nc1Cc1ccccc1 + Cl	chlorination of the aromatic ring	-26.6	-25.8	18.9
c1ccc(Cc2cc[nH]n2)cc1 + O[N+](=O)[O-] → O=[N+]([O-])c1cc(Cc2ccccc2)n[nH]1 + O	nitration of the aromatic ring with nitric acid	-26.7	-25.0	18.3
c1ccc(Cc2cc[nH]n2)cc1 + O[N+](=O)[O-] → O=[N+]([O-])c1c[nH]nc1Cc1ccccc1 + O	nitration of the aromatic ring with nitric acid	-28.8	-26.8	19.6